# Conformers, computed (isolated molecules, atoms numbered as in the SMILES, hydrogens last, from a machine-learned potential, ±0.1 kcal/mol)

## C[C@@](F)(c1cccc(F)c1)c1cncc(C=O)n1

conformer: shape, energy above the lowest (kcal/mol)
- 1: C1-C2-C4-C5 -117°; C1-C2-C11-C12 138°; C14-C15-C16-O17 1°, 0.00
- 2: C1-C2-C4-C5 61°; C1-C2-C11-C12 135°; C14-C15-C16-O17 0°, 0.00
- 3: C1-C2-C4-C5 62°; C1-C2-C11-C12 136°; C14-C15-C16-O17 179°, 2.55
- 4: C1-C2-C4-C5 -116°; C1-C2-C11-C12 -5°; C14-C15-C16-O17 -1°, 3.19
- 5: C1-C2-C4-C5 23°; C1-C2-C11-C12 -72°; C14-C15-C16-O17 1°, 3.96

## Cc1c(Cl)c(C(=O)N[Si](C)(C)C[N+](=O)[O-])nn1/C=N/O

- 1: C3-C5-C6-O7 2°; C5-C6-N8-Si9 -176°; C6-N8-Si9-C10 -64°; N8-Si9-C12-N13 -57°; Si9-C12-N13-O14 82°, 0.00
- 2: C3-C5-C6-O7 -1°; C5-C6-N8-Si9 -174°; C6-N8-Si9-C10 -63°; N8-Si9-C12-N13 71°; Si9-C12-N13-O14 95°, 0.14
- 3: C3-C5-C6-O7 -2°; C5-C6-N8-Si9 -179°; C6-N8-Si9-C10 66°; N8-Si9-C12-N13 -149°; Si9-C12-N13-O14 104°, 0.25
- 4: C3-C5-C6-O7 -2°; C5-C6-N8-Si9 -175°; C6-N8-Si9-C10 173°; N8-Si9-C12-N13 70°; Si9-C12-N13-O14 94°, 3.13
- 5: C3-C5-C6-O7 0°; C5-C6-N8-Si9 -179°; C6-N8-Si9-C10 54°; N8-Si9-C12-N13 68°; Si9-C12-N13-O14 76°, 3.14

## Cc1c(Cl)c(C(=O)N[Si](C)(C)C[N+](=O)[O-])nn1/C=N\O

- 1: C3-C5-C6-O7 0°; C5-C6-N8-Si9 174°; C6-N8-Si9-C10 62°; N8-Si9-C12-N13 -70°; Si9-C12-N13-O14 -95°, 0.00
- 2: C3-C5-C6-O7 -1°; C5-C6-N8-Si9 -173°; C6-N8-Si9-C10 173°; N8-Si9-C12-N13 67°; Si9-C12-N13-O14 -84°, 0.17
- 3: C3-C5-C6-O7 1°; C5-C6-N8-Si9 179°; C6-N8-Si9-C10 -66°; N8-Si9-C12-N13 149°; Si9-C12-N13-O14 -104°, 0.19
- 4: C3-C5-C6-O7 1°; C5-C6-N8-Si9 -180°; C6-N8-Si9-C10 -170°; N8-Si9-C12-N13 -150°; Si9-C12-N13-O14 104°; hydrogen bond O20-H···N16 1.79 Å, 0.41

## CC(=O)C#CCC(C)(C)C

- 1: C5-C6-C7-C8 -60°, 0.00
- 2: C5-C6-C7-C8 -61°, 0.34

## CC/N=C/[S@@](C)=O

- 1: C1-C2-N3-C4 120°; N3-C4-S5-C6 44°, 0.00
- 2: C1-C2-N3-C4 -117°; N3-C4-S5-C6 49°, 0.04